Isomers, calculated (gas phase, 298.15 K):

C13H16ClNO5S (±0.3 kcal/mol)

| isomer | relative enthalpy (kcal/mol) |
| --- | --- |
| O=C(OCCCO)c1c(CO)cncc1CO[C@H]1S[C@H]1Cl | 1.4 |
| O=C(OCCCO)c1c(CO)cncc1CO[C@H]1S[C@@H]1Cl | 0.0 |

C10H18P2 (±0.5 kcal/mol)

| isomer | relative enthalpy (kcal/mol) |
| --- | --- |
| CP(C)/C=C/C=C/C=C/P(C)C | 12.7 |
| CP(C)[C@@H]1C=C[C@H](P(C)C)C=C1 | 0.0 |

C12H22S (±0.2 kcal/mol)

| isomer | relative enthalpy (kcal/mol) |
| --- | --- |
| S[C@H]1CCC[C@H]2CCCC[C@H]2CC1 | 1.7 |
| S[C@H]1CCC[C@@H]2CCCC[C@@H]2CC1 | 1.1 |
| S[C@H]1CCC[C@H]2CCCC[C@@H]2CC1 | 0.6 |
| S[C@H]1CCC[C@@H]2CCCC[C@H]2CC1 | 0.0 |